**Calculated deprotonation enthalpies (isolated molecules, 298.15 K, machine-learned potential, ±1.8 kJ/mol)**

**Nc1cscc1O**

ion formed: atom | deprotonation enthalpy (kJ/mol)
Nc1cscc1[O-]: O | 1447.0
[NH-]c1cscc1O: N | 1494.0

**Nc1cscc1S**

Nc1cscc1[S-]: S | 1406.0